## Conformers, computed (isolated molecules, atoms numbered as in the SMILES, hydrogens last, from a machine-learned potential, ±0.004 eV)

### NC[C@H]1C[C@H]2SCCC[C@H]2C[C@@]2(N)CCCC[C@H]12

conformer: shape | relative energy (eV)
1: H19-N1-C2-C3 -77°; N1-C2-C3-C4 -71°; C11-C12-N13-H36 168°; C4 on C5 axial; C11 on C10 equatorial; C11 on C12 equatorial; N13 on C12 axial; C3 on C18 equatorial | 0.000
2: H19-N1-C2-C3 57°; N1-C2-C3-C4 69°; C11-C12-N13-H36 163°; C4 on C5 axial; C11 on C10 equatorial; C11 on C12 equatorial; N13 on C12 axial; C3 on C18 equatorial | 0.009
3: H19-N1-C2-C3 -178°; N1-C2-C3-C4 -71°; C11-C12-N13-H36 171° | 0.097
4: H19-N1-C2-C3 58°; N1-C2-C3-C4 71°; C11-C12-N13-H36 53° | 0.128
5: H19-N1-C2-C3 -170°; N1-C2-C3-C4 71°; C11-C12-N13-H36 170° | 0.142

### NC[C@H]1C[C@H]2SCCC[C@@H]2C[C@@]2(N)CCCC[C@@H]12

1: H19-N1-C2-C3 -167°; N1-C2-C3-C4 178°; C11-C12-N13-H36 -179°; C4 on C5 equatorial; C11 on C10 equatorial; C11 on C12 axial; N13 on C12 equatorial; C3 on C18 equatorial | 0.000
2: H19-N1-C2-C3 -175°; N1-C2-C3-C4 68°; C11-C12-N13-H36 175°; C4 on C5 equatorial; C11 on C10 equatorial; C11 on C12 axial; N13 on C12 equatorial; C3 on C18 equatorial | 0.004
3: H19-N1-C2-C3 53°; N1-C2-C3-C4 70°; C11-C12-N13-H36 -72°; C4 on C5 equatorial; C11 on C10 equatorial; C11 on C12 axial; N13 on C12 equatorial; C3 on C18 equatorial | 0.054
4: H19-N1-C2-C3 -60°; N1-C2-C3-C4 -177°; C11-C12-N13-H36 65°; C4 on C5 equatorial; C11 on C10 equatorial; C11 on C12 axial; N13 on C12 equatorial; C3 on C18 equatorial | 0.058
5: H19-N1-C2-C3 68°; N1-C2-C3-C4 -41°; C11-C12-N13-H36 177°; C4 on C5 equatorial; C11 on C10 equatorial; C11 on C12 axial; N13 on C12 equatorial; C3 on C18 equatorial | 0.100

### NC[C@H]1C[C@@H]2SCCC[C@H]2C[C@]2(N)CCCC[C@@H]12

1: H19-N1-C2-C3 -63°; N1-C2-C3-C4 48°; C11-C12-N13-H36 -63°; C4 on C5 equatorial; C11 on C10 equatorial; C11 on C12 equatorial; N13 on C12 axial; C3 on C18 equatorial | 0.000
2: H19-N1-C2-C3 166°; N1-C2-C3-C4 -77°; C11-C12-N13-H36 -60°; C4 on C5 equatorial; C11 on C10 equatorial; C11 on C12 equatorial; N13 on C12 axial; C3 on C18 equatorial; hydrogen bond N13-H···N1 2.26 Å | 0.010
3: H19-N1-C2-C3 177°; N1-C2-C3-C4 133°; C11-C12-N13-H36 -65°; C4 on C5 equatorial; C11 on C10 equatorial; C11 on C12 equatorial; N13 on C12 axial; C3 on C18 equatorial | 0.082
4: H19-N1-C2-C3 -64°; N1-C2-C3-C4 176°; C11-C12-N13-H36 -59°; C4 on C5 equatorial; C11 on C10 equatorial; C11 on C12 equatorial; N13 on C12 axial; C3 on C18 equatorial | 0.105
5: H19-N1-C2-C3 -160°; N1-C2-C3-C4 -56°; C11-C12-N13-H36 74°; hydrogen bond N13-H···N1 2.11 Å | 0.114

### NC[C@H]1CC[C@H](/C=N/O)O1

1: H11-N1-C2-C3 176°; N1-C2-C3-C4 -61°; C5-C6-C7-N8 119°; C7-N8-O9-H22 -179° | 0.000
2: H11-N1-C2-C3 -63°; N1-C2-C3-C4 -176°; C5-C6-C7-N8 118°; C7-N8-O9-H22 -179° | 0.025
3: H11-N1-C2-C3 54°; N1-C2-C3-C4 -176°; C5-C6-C7-N8 9°; C7-N8-O9-H22 -180° | 0.042
4: H11-N1-C2-C3 -53°; N1-C2-C3-C4 -58°; C5-C6-C7-N8 14°; C7-N8-O9-H22 -179° | 0.047
5: H11-N1-C2-C3 -63°; N1-C2-C3-C4 -176°; C5-C6-C7-N8 14°; C7-N8-O9-H22 179° | 0.065

### NC[C@H]1CC[C@H](/C=N\O)O1

1: H11-N1-C2-C3 177°; N1-C2-C3-C4 -60°; C5-C6-C7-N8 79°; C7-N8-O9-H22 177° | 0.000
2: H11-N1-C2-C3 178°; N1-C2-C3-C4 180°; C5-C6-C7-N8 76°; C7-N8-O9-H22 178° | 0.017
3: H11-N1-C2-C3 168°; N1-C2-C3-C4 66°; C5-C6-C7-N8 76°; C7-N8-O9-H22 177° | 0.059
4: H11-N1-C2-C3 -58°; N1-C2-C3-C4 67°; C5-C6-C7-N8 75°; C7-N8-O9-H22 178° | 0.068
5: H11-N1-C2-C3 53°; N1-C2-C3-C4 -177°; C5-C6-C7-N8 -65°; C7-N8-O9-H22 -180° | 0.143

### NC[C@H]1CC[C@@H](/C=N\O)O1

1: H11-N1-C2-C3 172°; N1-C2-C3-C4 -61°; C5-C6-C7-N8 -80°; C7-N8-O9-H22 -178° | 0.000
2: H11-N1-C2-C3 60°; N1-C2-C3-C4 180°; C5-C6-C7-N8 -75°; C7-N8-O9-H22 -178° | 0.012
3: H11-N1-C2-C3 177°; N1-C2-C3-C4 -177°; C5-C6-C7-N8 -78°; C7-N8-O9-H22 -177° | 0.015
4: H11-N1-C2-C3 -64°; N1-C2-C3-C4 -176°; C5-C6-C7-N8 -75°; C7-N8-O9-H22 -177° | 0.015
5: H11-N1-C2-C3 -53°; N1-C2-C3-C4 -60°; C5-C6-C7-N8 -74°; C7-N8-O9-H22 -178° | 0.029